# Heats of reaction, computed (gas phase, 298.15 K, ±0.03 eV)

reaction: heat of reaction (eV)
O=S(=O)(Cc1ccccc1)NCC1CC1 + [H][H] ⇌ CC(C)CNS(=O)(=O)Cc1ccccc1: -1.635
O=Cc1cc(C=O)nc(Cl)n1 + [H][H] ⇌ O=Cc1cc(CO)nc(Cl)n1: -0.887
COC(=O)c1nc2ccc(Br)cc2[nH]1 + ClCl ⇌ O=C(OCCl)c1nc2ccc(Br)cc2[nH]1 + Cl: -1.185
CS(=O)(=O)CNC(=O)c1cccc(O)c1 + ClCl ⇌ O=C(NCS(=O)(=O)CCl)c1cccc(O)c1 + Cl: -0.935
Nc1ccc(CSCc2ccccc2)cc1 + O[N+](=O)[O-] ⇌ Nc1ccc(CSCc2ccccc2[N+](=O)[O-])cc1 + O: -1.243
CC1CN(S(C)(=O)=O)CCO1 + ClCl ⇌ CC1CN(S(=O)(=O)CCl)CCO1 + Cl: -1.001
COc1ccco1 + ClCl ⇌ COc1ccc(Cl)o1 + Cl: -1.128
CC(=O)Nc1cccc2scnc12 + C ⇌ CC + O=CNc1cccc2scnc12: 0.384